Length of the N:O bond by substituent (calculated, gas phase)

substituent: molecule | length of the N:O bond (Å)
acetyl: CC(=O)c1cc([N+](=O)[O-])on1 | 1.382
methoxycarbonyl: COC(=O)c1cc([N+](=O)[O-])on1 | 1.382
propynyl: CC#Cc1cc([N+](=O)[O-])on1 | 1.388
phenyl: O=[N+]([O-])c1cc(-c2ccccc2)no1 | 1.389
H: O=[N+]([O-])c1ccno1 | 1.390
chloro: O=[N+]([O-])c1cc(Cl)no1 | 1.391
aminomethyl: NCc1cc([N+](=O)[O-])on1 | 1.393
ethyl: CCc1cc([N+](=O)[O-])on1 | 1.396
tert-butyl: CC(C)(C)c1cc([N+](=O)[O-])on1 | 1.396
hydroxy: O=[N+]([O-])c1cc(O)no1 | 1.397
methoxy: COc1cc([N+](=O)[O-])on1 | 1.400
amino: Nc1cc([N+](=O)[O-])on1 | 1.401